Reaction energies (computed, isolated molecules, 298.15 K, from a machine-learned potential, ±0.04 eV):

reaction                                                                                                type                                                                ΔH (eV)  Gibbs energy of reaction (eV)  log10 K
O=[N+]([O-])c1c(F)noc1Cl + water (O) → Fc1cc(Cl)on1 + nitric acid (O[N+](=O)[O-])                       reverse of the nitration of the aromatic ring with nitric acid      0.756    0.702                          -11.9
Fc1noc(Cl)c1Cl + hydrogen chloride (Cl) → Fc1cc(Cl)on1 + chlorine (ClCl)                                reverse of the chlorination of the aromatic ring                    0.968    0.953                          -16.1
Nc1nnc(CCl)c(N)n1 + hydrogen chloride (Cl) → Cc1nnc(N)nc1N + chlorine (ClCl)                            reverse of the chlorination of a saturated carbon                   1.213    1.180                          -20.0
C[Si](C)(C)CC(Br)C(=O)CC(=O)O → C[Si](C)(C)C=CC(=O)CC(=O)O + hydrogen bromide (Br)                      reverse of the addition of hydrogen bromide to the C=C bond         0.709    0.215                          -3.6
C[Si](C)(C)CC(Cl)C(=O)CC(=O)O → C[Si](C)(C)C=CC(=O)CC(=O)O + hydrogen chloride (Cl)                     reverse of the addition of hydrogen chloride to the C=C bond        0.585    0.096                          -1.6
C[Si](C)(C)C=CC(O)CC(=O)O → C[Si](C)(C)C=CC(=O)CC(=O)O + hydrogen ([H][H])                              reverse of the hydrogenation of the C=O bond                        0.685    0.304                          -5.1
C[Si](C)(C=CC(=O)CC(=O)O)CCl + hydrogen chloride (Cl) → C[Si](C)(C)C=CC(=O)CC(=O)O + chlorine (ClCl)    reverse of the chlorination of a saturated carbon                   1.088    1.050                          -17.7
OC(Oc1ccccc1)C(O)(O)Cc1ccco1 → O=C(Cc1ccco1)C(O)Oc1ccccc1 + water (O)                                   reverse of the hydration of the carbonyl group                      0.383    -0.147                         2.5
O=C(Cc1ccco1)C(O)(Cl)Oc1ccccc1 + hydrogen chloride (Cl) → O=C(Cc1ccco1)C(O)Oc1ccccc1 + chlorine (ClCl)  reverse of the chlorination of a saturated carbon                   1.252    1.213                          -20.5
O=C(Cc1ccco1)C(O)Oc1cccc(Cl)c1 + hydrogen chloride (Cl) → O=C(Cc1ccco1)C(O)Oc1ccccc1 + chlorine (ClCl)  reverse of the chlorination of the aromatic ring                    1.275    1.241                          -21.0
O=C(Cc1cc(Cl)co1)C(O)Oc1ccccc1 + hydrogen chloride (Cl) → O=C(Cc1ccco1)C(O)Oc1ccccc1 + chlorine (ClCl)  reverse of the chlorination of the aromatic ring                    1.118    1.083                          -18.3
Sc1cccc(CC(Cl)c2ccccc2)c1 + hydrogen chloride (Cl) → Sc1cccc(CCc2ccccc2)c1 + chlorine (ClCl)            reverse of the chlorination of a saturated carbon                   1.301    1.272                          -21.5
CCc1cccc(S)c1 + toluene (Cc1ccccc1) → Sc1cccc(CCc2ccccc2)c1 + methane (C)                               reverse of the exchange of groups with methane                      -0.190   -0.017                         0.3
Sc1cccc(C(Cl)Cc2ccccc2)c1 + hydrogen chloride (Cl) → Sc1cccc(CCc2ccccc2)c1 + chlorine (ClCl)            reverse of the chlorination of a saturated carbon                   1.282    1.256                          -21.2
O=[N+]([O-])c1cc(S)cc(CCc2ccccc2)c1 + water (O) → Sc1cccc(CCc2ccccc2)c1 + nitric acid (O[N+](=O)[O-])   reverse of the nitration of the aromatic ring with nitric acid      1.323    1.248                          -21.1
CS(=O)CCCCCCc1ccccc1 + water (O) → CSCCCCCCc1ccccc1 + hydrogen peroxide (OO)                            reverse of the oxidation of the sulfur atom with hydrogen peroxide  2.264    2.222                          -37.6
CCCCc1ccccc1 + CCCSC → CSCCCCCCc1ccccc1 + methane (C)                                                   reverse of the exchange of groups with methane                      -0.144   0.042                          -0.7
CSCCCCCCc1cccc([N+](=O)[O-])c1 + water (O) → CSCCCCCCc1ccccc1 + nitric acid (O[N+](=O)[O-])             reverse of the nitration of the aromatic ring with nitric acid      1.405    1.311                          -22.2
CSCCCCCCc1ccccc1Cl + hydrogen chloride (Cl) → CSCCCCCCc1ccccc1 + chlorine (ClCl)                        reverse of the chlorination of the aromatic ring                    1.284    1.268                          -21.4